Tautomeric equilibria (computed, gas phase, 298.15 K, machine-learned potential, ±0.018 eV)

tautomer A: tautomer B | ΔH (A to B) (eV) | ΔG (A to B) (eV)
NCCNC(=O)OCF: NCCN=C(O)OCF | 0.780 | 0.828
CCC(O)=CS(C)(=O)=O: CCC(=O)CS(C)(=O)=O | -0.191 | -0.218
CCC(O)=CS(C)(=O)=O: CC=C(O)CS(C)(=O)=O | 0.132 | 0.118